# Geometry and vibrations, calculated (gas phase, Å, at the energy minimum)

## N#Cc1ccc([C@H]2COC(=O)[C@H]2[C@@H]2CO2)cc1, C13H11NO3

28
C13H11NO3
N 1.755 0.372 -5.438
C 1.371 0.129 -4.372
C 0.897 -0.173 -3.053
C -0.471 -0.137 -2.777
C -0.919 -0.433 -1.499
C -0.023 -0.772 -0.484
C -0.562 -1.047 0.899
C 0.307 -1.988 1.733
O 1.278 -1.154 2.390
C 0.830 0.125 2.449
O 1.460 1.010 2.944
C -0.542 0.203 1.799
C -0.795 1.517 1.126
C -1.589 2.554 1.772
O -2.154 1.733 0.741
C 1.343 -0.798 -0.770
C 1.804 -0.502 -2.046
H -1.169 0.121 -3.559
H -1.978 -0.389 -1.280
H -1.574 -1.436 0.809
H 0.850 -2.720 1.143
H -0.282 -2.500 2.494
H -1.278 0.071 2.597
H -0.067 1.817 0.382
H -1.433 3.588 1.496
H -1.982 2.377 2.765
H 2.059 -1.044 0.002
H 2.862 -0.523 -2.264

Frequencies (harmonic, cm-1): 41, 43, 52, 67, 122, 125, 157, 171, 231, 259, 294, 295, 362, 407, 434, 461, 492, 548, 555, 576, 621, 651, 669, 713, 753, 796, 810, 849, 854, 861, 873, 922, 954, 968, 982, 996, 1015, 1041, 1071, 1086, 1099, 1137, 1148, 1164, 1172, 1203, 1211, 1217, 1224, 1233, 1251, 1268, 1297, 1311, 1319, 1343, 1384, 1401, 1450, 1467, 1529, 1538, 1550, 1610, 1661, 1849, 2282, 3042, 3065, 3098, 3122, 3139, 3149, 3188, 3189, 3211, 3212, 3221
Zero-point energy: 569 kJ/mol
Entropy at 298.15 K (vibrations below 60 cm^-1 counted as 60): 503.9 J/(mol K)
Rotational constants (GHz): 0.810, 0.307, 0.264

## N#Cc1ccc([C@H]2COC(=O)[C@@H]2[C@H]2CO2)cc1, C13H11NO3

28
C13H11NO3
N 0.026 2.365 5.370
C -0.077 1.847 4.339
C -0.202 1.205 3.062
C 0.094 -0.151 2.931
C -0.026 -0.762 1.690
C -0.435 -0.040 0.570
C -0.568 -0.727 -0.761
C -2.009 -0.751 -1.284
O -1.914 -0.885 -2.707
C -0.692 -0.491 -3.135
O -0.385 -0.465 -4.288
C 0.169 -0.096 -1.940
C 1.600 -0.515 -2.153
C 2.528 -0.725 -1.047
O 1.942 -1.836 -1.740
C -0.732 1.318 0.718
C -0.617 1.941 1.950
H 0.414 -0.716 3.794
H 0.208 -1.813 1.588
H -0.212 -1.755 -0.669
H -2.533 0.178 -1.054
H -2.585 -1.591 -0.907
H 0.134 0.997 -1.887
H 1.997 -0.239 -3.123
H 2.185 -0.592 -0.029
H 3.589 -0.596 -1.213
H -1.055 1.900 -0.135
H -0.845 2.991 2.059

Frequencies (harmonic, cm-1): 25, 42, 58, 74, 117, 126, 160, 188, 204, 238, 274, 297, 362, 409, 462, 481, 507, 546, 558, 571, 601, 634, 659, 716, 746, 766, 807, 851, 858, 862, 892, 906, 952, 978, 986, 994, 1039, 1059, 1080, 1085, 1106, 1126, 1154, 1171, 1179, 1192, 1201, 1219, 1228, 1237, 1253, 1285, 1303, 1314, 1333, 1363, 1384, 1416, 1441, 1457, 1531, 1538, 1549, 1612, 1660, 1852, 2282, 3038, 3056, 3076, 3120, 3138, 3154, 3177, 3183, 3210, 3211, 3216
Zero-point energy: 569 kJ/mol
Entropy at 298.15 K (vibrations below 60 cm^-1 counted as 60): 504.4 J/(mol K)
Rotational constants (GHz): 1.056, 0.252, 0.226

## CS(=O)(=O)[C@]12CCCC[C@]1(SC1CCSCC1)C[C@@H]1NCC[C@H]12, C17H29NO2S3

52
C17H29NO2S3
C -1.948 2.817 -2.762
S -2.375 1.671 -1.472
O -3.306 0.749 -2.058
O -2.805 2.440 -0.333
C -0.745 0.867 -1.085
C -0.404 -0.033 -2.266
C -1.358 -1.251 -2.378
C -2.038 -1.793 -1.088
C -2.090 -0.878 0.155
C -0.849 -0.006 0.220
S 0.620 -1.179 0.193
C 0.497 -1.911 1.867
C 0.425 -3.436 1.763
C 1.690 -4.049 1.183
S 3.142 -3.725 2.209
C 3.008 -1.922 2.262
C 1.651 -1.451 2.762
C -0.637 1.010 1.371
C 0.549 1.772 0.802
N 1.099 3.041 1.257
C 1.934 3.422 0.077
C 1.428 2.630 -1.190
C 0.135 2.061 -0.637
H -1.661 2.268 -3.653
H -2.875 3.358 -2.941
H -1.168 3.500 -2.445
H -0.422 0.526 -3.204
H 0.628 -0.358 -2.136
H -2.140 -0.991 -3.083
H -0.789 -2.068 -2.823
H -1.524 -2.706 -0.796
H -3.060 -2.073 -1.343
H -2.163 -1.501 1.049
H -2.980 -0.248 0.150
H -0.442 -1.553 2.289
H 0.261 -3.843 2.764
H -0.430 -3.710 1.141
H 1.868 -3.677 0.172
H 1.602 -5.133 1.127
H 3.801 -1.587 2.928
H 3.209 -1.516 1.269
H 1.485 -1.845 3.768
H 1.651 -0.361 2.823
H -1.522 1.643 1.457
H -0.446 0.533 2.330
H 1.396 1.084 0.783
H 0.342 3.712 1.339
H 2.971 3.163 0.286
H 1.884 4.499 -0.072
H 1.305 3.283 -2.053
H 2.133 1.841 -1.454
H -0.539 2.914 -0.522

Frequencies (harmonic, cm-1): 16, 51, 55, 63, 96, 102, 111, 136, 154, 171, 178, 185, 200, 218, 220, 264, 269, 270, 290, 330, 339, 354, 357, 359, 374, 389, 396, 420, 424, 470, 479, 520, 528, 556, 576, 592, 620, 643, 676, 677, 710, 725, 742, 746, 777, 792, 799, 804, 822, 853, 863, 884, 913, 928, 944, 948, 950, 965, 970, 973, 978, 986, 997, 1031, 1040, 1044, 1047, 1066, 1093, 1104, 1109, 1126, 1146, 1156, 1157, 1170, 1172, 1176, 1178, 1199, 1206, 1217, 1238, 1247, 1258, 1268, 1272, 1276, 1282, 1299, 1301, 1305, 1319, 1334, 1344, 1345, 1346, 1349, 1354, 1358, 1374, 1376, 1382, 1387, 1390, 1413, 1455, 1463, 1466, 1471, 1473, 1476, 1476, 1481, 1484, 1499, 1499, 1502, 1514, 1517, 1524, 3025, 3028, 3028, 3041, 3045, 3046, 3048, 3054, 3058, 3061, 3068, 3070, 3070, 3072, 3077, 3079, 3082, 3083, 3090, 3099, 3107, 3109, 3111, 3123, 3130, 3135, 3169, 3191, 3478
Zero-point energy: 1187 kJ/mol
Entropy at 298.15 K (vibrations below 60 cm^-1 counted as 60): 642.6 J/(mol K)
Rotational constants (GHz): 0.380, 0.153, 0.126

## Fc1csc(-c2ccccc2)n1, C9H6FNS

18
C9H6FNS
F 1.332 -2.024 3.739
C 1.346 -1.800 2.433
C 2.158 -2.455 1.562
S 1.841 -1.852 -0.008
C 0.651 -0.778 0.645
C -0.116 0.147 -0.194
C 0.073 0.200 -1.576
C -0.663 1.088 -2.349
C -1.593 1.930 -1.749
C -1.786 1.877 -0.372
C -1.053 0.992 0.406
N 0.505 -0.867 1.944
H 2.885 -3.220 1.765
H 0.795 -0.451 -2.052
H -0.509 1.122 -3.418
H -2.165 2.622 -2.351
H -2.509 2.528 0.098
H -1.192 0.942 1.476

Frequencies (harmonic, cm-1): 22, 97, 127, 245, 279, 298, 351, 404, 470, 476, 564, 596, 623, 662, 677, 700, 727, 743, 776, 856, 886, 938, 966, 992, 1011, 1017, 1033, 1053, 1106, 1174, 1175, 1201, 1273, 1324, 1358, 1387, 1474, 1499, 1544, 1581, 1630, 1651, 3172, 3188, 3198, 3209, 3215, 3280
Zero-point energy: 336 kJ/mol
Entropy at 298.15 K (vibrations below 60 cm^-1 counted as 60): 402.6 J/(mol K)
Rotational constants (GHz): 2.117, 0.492, 0.399